Vibrations, computed (isolated molecules, harmonic)

**OCc1c(OC(F)(F)F)ccnc1Oc1nnns1, C8H5F3N4O3S**

Vibrational wavenumbers, cm⁻¹: 21, 39, 56, 63, 74, 80, 118, 150, 194, 205, 243, 246, 307, 322, 358, 363, 403, 446, 480, 515, 547, 578, 599, 621, 632, 651, 657, 663, 702, 724, 750, 781, 807, 830, 853, 898, 943, 955, 981, 1065, 1076, 1115, 1133, 1213, 1223, 1235, 1245, 1258, 1287, 1310, 1316, 1327, 1348, 1389, 1433, 1456, 1487, 1509, 1521, 1646, 1654, 3047, 3158, 3200, 3254, 3841
Zero-point energy: 92.4 kcal/mol
Entropy at 298.15 K (vibrations below 60 cm^-1 counted as 60): 545.3 J/(mol K)
Rotational constants (GHz): 0.959, 0.160, 0.142

**OCc1c[nH]c(/C=N\O)n1, C5H7N3O2**

Vibrational wavenumbers, cm⁻¹: 42, 72, 143, 178, 212, 285, 356, 394, 407, 451, 539, 566, 642, 674, 727, 762, 795, 844, 916, 920, 988, 1014, 1025, 1076, 1123, 1203, 1270, 1308, 1329, 1353, 1368, 1403, 1436, 1482, 1515, 1526, 1606, 1703, 3018, 3107, 3214, 3279, 3664, 3810, 3851
Zero-point energy: 82.3 kcal/mol
Entropy at 298.15 K (vibrations below 60 cm^-1 counted as 60): 397.6 J/(mol K)
Rotational constants (GHz): 4.111, 0.697, 0.612